# Isomers of C12H20F3NS (calculated, gas phase, 298.15 K, from a machine-learned potential, ±1.1 kJ/mol)

isomer,enthalpy above the lowest of these (kJ/mol)
FC(F)(F)[C@@H]1NCC[C@H]2CCCCC[C@H]2CS1,8.1
FC(F)(F)[C@@H]1NCC[C@@H]2CCCCC[C@@H]2CS1,3.4
FC(F)(F)[C@@H]1NCC[C@H]2CCCCC[C@@H]2CS1,0.2
FC(F)(F)[C@@H]1NCC[C@@H]2CCCCC[C@H]2CS1,0.0